# Bonds broken and formed (computed, gas phase, 298.15 K, bond dissociation enthalpies in kcal/mol, ±0.5 kcal/mol)

CC(=O)CCC(O)C(C)O + water, O -> methanol, CO + CC(=O)CCC(O)CO: ΔH 18.6 kcal/mol
  broken: C-C in CC(=O)CCC(O)C(C)O 86.9, O-H in water, O 118.6
  formed: C-O in methanol, CO 91.8, C-H in CC(=O)CCC(O)CO 95.1

CC(=O)NC(O)C(O)CC#N + hydrogen chloride, Cl -> N#CCCl + CC(=O)NC(O)CO: ΔH 17.6 kcal/mol
  broken: C-C in CC(=O)NC(O)C(O)CC#N 81.8, Cl-H in hydrogen chloride, Cl 103.0
  formed: C-Cl in N#CCCl 71.1, C-H in CC(=O)NC(O)CO 96.1